Acidities, computed (isolated molecules, 298.15 K, ±0.5 kcal/mol)

CS(=O)(=O)CC(CN)C1CCC1

ion formed                   atom  deprotonation enthalpy (kcal/mol)
[CH2-]S(=O)(=O)CC(CN)C1CCC1  C     363.9
CS(=O)(=O)[CH-]C(CN)C1CCC1   C     365.4
CS(=O)(=O)CC(C[NH-])C1CCC1   N     377.4

COc1cc(C(F)(F)F)[nH]n1

ion formed              atom  deprotonation enthalpy (kcal/mol)
COc1cc(C(F)(F)F)[n-]n1  N     338.9

N#CCNS(=O)(=O)CC1CC1

ion formed                atom  deprotonation enthalpy (kcal/mol)
N#CC[N-]S(=O)(=O)CC1CC1   N     333.9
N#C[CH-]NS(=O)(=O)CC1CC1  C     351.7
N#CCNS(=O)(=O)[CH-]C1CC1  C     357.0

CNC(=O)C(N)OC

ion formed         atom  deprotonation enthalpy (kcal/mol)
C[N-]C(=O)C(N)OC   N     356.5
CNC(=O)C([NH-])OC  N     374.1
CNC(=O)[C-](N)OC   C     379.6